Proton affinities, calculated (isolated molecules, 298.15 K, machine-learned potential, ±0.6 kcal/mol)

C=C(C)COC(=O)OCc1ccc(C#N)cc1:

ion formed: atom | proton affinity (kcal/mol)
C=C(C)COC(=[OH+])OCc1ccc(C#N)cc1: O | 199.9
C=C(C)COC(=O)OCc1ccc(C#[NH+])cc1: N | 196.1
C=C(C)C[OH+]C(=O)OCc1ccc(C#N)cc1: O | 181.4
C=C(C)COC(=O)[OH+]Cc1ccc(C#N)cc1: O | 179.5

CC(C)(C)C1CCC(=O)C(C2CC2)C1:

CC(C)(C)C1CCC(=[OH+])C(C2CC2)C1: O | 210.0

O=CC1CCC(c2ccc(F)cc2)C1:

[OH+]=CC1CCC(c2ccc(F)cc2)C1: O | 199.1

CC(C)(C)CNC(=O)c1cccc(C(N)=O)c1:

CC(C)(C)CNC(=[OH+])c1cccc(C(N)=O)c1: O | 219.2
CC(C)(C)CNC(=O)c1cccc(C(N)=[OH+])c1: O | 213.6

CNC(=O)C(C)N:

CNC(=O)C(C)[NH3+]: N | 222.8
CNC(=[OH+])C(C)N: O | 221.8

CC(=O)OC(O)C(=O)OCC(F)(F)F:

CC(=[OH+])OC(O)C(=O)OCC(F)(F)F: O | 194.9